# Reaction enthalpies from bond strengths, computed (gas phase, 298.15 K, bond dissociation enthalpies in kcal/mol, ±0.5 kcal/mol)

CSN1CCC(C=O)CC1 + [H][H] (hydrogen) → C=O (formaldehyde) + CSN1CCCCC1; broken C-C in CSN1CCC(C=O)CC1 82.5, H-H in [H][H] (hydrogen) 104.1; formed C-H in C=O (formaldehyde) 88.1, C-H in CSN1CCCCC1 99.4; ΔH 186.6 - 187.5 = -0.9 kcal/mol